**Calculated geometry and vibrations (gas phase, Å, at the energy minimum)**

**C1COC[C@@H]2OCCC[C@@H]2C1, C9H16O2**

27
C1COC[C@@H]2OCCC[C@@H]2C1
H -2.857 -0.122 -1.229
H -1.237 -2.740 -0.049
O -1.352 -1.469 -1.613
H 2.468 1.124 2.399
C -1.183 -1.667 -0.226
H 0.856 1.661 1.934
C 1.575 0.845 1.838
H -1.766 1.829 -2.148
C -1.135 0.961 -1.940
H -0.426 0.877 -2.767
H 2.705 -0.151 0.316
C -0.360 1.177 -0.644
H 2.295 1.506 -0.099
O -0.173 -0.817 1.696
H 0.139 2.147 -0.697
H 1.713 -1.224 2.422
H 1.035 -0.270 -1.377
C -2.030 -0.265 -1.935
C 0.129 -1.122 0.340
H -1.046 1.228 0.206
C 0.971 -0.415 2.428
H 0.635 -0.263 3.451
C 0.692 0.088 -0.404
H -2.457 -0.418 -2.926
H -1.998 -1.193 0.328
H 0.898 -1.907 0.326
C 1.911 0.600 0.371

Frequencies (harmonic, cm-1): 82, 135, 170, 248, 267, 311, 316, 377, 392, 439, 466, 533, 535, 599, 663, 765, 843, 865, 882, 889, 914, 925, 934, 997, 1015, 1039, 1052, 1077, 1101, 1122, 1133, 1144, 1169, 1194, 1222, 1235, 1248, 1264, 1294, 1306, 1325, 1341, 1354, 1358, 1368, 1386, 1390, 1402, 1409, 1411, 1423, 1430, 1484, 1485, 1494, 1498, 1500, 1510, 1515, 2967, 2979, 2997, 3019, 3024, 3025, 3029, 3041, 3044, 3066, 3074, 3077, 3090, 3093, 3101, 3107
Zero-point energy: 6.694 eV
Entropy at 298.15 K (vibrations below 60 cm^-1 counted as 60): 394.3 J/(mol K)
Rotational constants (GHz): 2.053, 0.882, 0.711

**C1COC[C@@H]2OCCC[C@H]2C1, C9H16O2**

27
C1COC[C@@H]2OCCC[C@H]2C1
C 1.647 0.087 -0.244
C -0.685 1.665 0.901
H 0.674 -2.318 -1.213
H -2.461 -0.335 -1.992
H -1.680 1.878 1.288
H -3.466 -1.237 -0.843
C -1.472 -2.041 -1.125
O -2.130 -0.001 0.013
H 0.072 -1.008 -2.218
H -1.727 -2.679 -1.973
H -1.559 -2.643 -0.218
H -0.292 2.576 0.438
C 0.239 -0.501 -0.135
C -0.052 -1.504 -1.249
C -0.841 0.575 -0.162
C -2.455 -0.888 -1.042
H -0.818 1.054 -1.155
H 3.281 0.785 0.984
C 2.240 0.474 1.106
H 1.611 2.531 1.258
H 2.244 -0.407 1.752
H 1.639 0.951 -0.918
O 0.122 1.325 2.008
H 1.921 1.741 2.809
H 0.147 -1.016 0.825
C 1.499 1.592 1.815
H 2.301 -0.654 -0.709

Frequencies (harmonic, cm-1): 67, 113, 194, 248, 279, 296, 345, 348, 395, 426, 462, 495, 527, 565, 659, 811, 831, 860, 876, 889, 904, 928, 959, 974, 1014, 1039, 1068, 1096, 1113, 1123, 1137, 1148, 1168, 1207, 1216, 1227, 1249, 1272, 1298, 1309, 1323, 1330, 1351, 1368, 1377, 1384, 1391, 1402, 1407, 1411, 1417, 1430, 1483, 1484, 1488, 1492, 1498, 1508, 1511, 2934, 2971, 2986, 3005, 3008, 3012, 3027, 3038, 3040, 3058, 3070, 3075, 3089, 3089, 3106, 3108
Zero-point energy: 6.683 eV
Entropy at 298.15 K (vibrations below 60 cm^-1 counted as 60): 397.4 J/(mol K)
Rotational constants (GHz): 2.049, 0.864, 0.663

**OC(O)[C@@H](O)CS, C3H8O3S**

15
OC(O)[C@@H](O)CS
H 1.381 1.312 -0.967
H 1.406 -1.192 -0.757
H -1.375 2.699 0.095
H 0.103 -3.003 0.029
C 0.544 -1.129 -0.090
C 0.535 1.377 -0.284
S -0.380 2.856 -0.783
H 0.335 -0.830 1.778
O 1.052 -1.131 1.208
O -1.311 0.195 0.608
H -0.721 0.023 -1.373
C -0.288 0.114 -0.374
H 0.925 1.497 0.725
O -0.333 -2.214 -0.302
H -1.874 -0.575 0.489

Frequencies (harmonic, cm-1): 92, 103, 158, 244, 263, 281, 323, 364, 425, 492, 516, 594, 735, 746, 813, 906, 962, 1041, 1080, 1102, 1123, 1192, 1232, 1264, 1312, 1326, 1374, 1408, 1433, 1470, 1483, 2717, 3053, 3067, 3075, 3132, 3764, 3817, 3838
Zero-point energy: 3.244 eV
Entropy at 298.15 K (vibrations below 60 cm^-1 counted as 60): 376.2 J/(mol K)
Rotational constants (GHz): 4.817, 1.078, 1.023